## Computed proton affinity by substituent (gas phase, 298.15 K, ±0.5 kcal/mol)

substituent: molecule, product, proton affinity (kcal/mol)
hydroxy: O=C(O)C(=O)c1ccc(F)cc1, O=C(O)C(=[OH+])c1ccc(F)cc1, 196.9
H: O=CC(=O)c1ccc(F)cc1, O=CC(=[OH+])c1ccc(F)cc1, 198.1
tert-butyl: CC(C)(C)C(=O)C(=O)c1ccc(F)cc1, CC(C)(C)C(=O)C(=[OH+])c1ccc(F)cc1, 199.3
silyl: O=C([SiH3])C(=O)c1ccc(F)cc1, O=C([SiH3])C(=[OH+])c1ccc(F)cc1, 199.6
ethynyl: C#CC(=O)C(=O)c1ccc(F)cc1, C#CC(=O)C(=[OH+])c1ccc(F)cc1, 199.8
dimethylphosphino: CP(C)C(=O)C(=O)c1ccc(F)cc1, CP(C)C(=O)C(=[OH+])c1ccc(F)cc1, 202.3
4-aminophenyl: Nc1ccc(C(=O)C(=O)c2ccc(F)cc2)cc1, Nc1ccc(C(=O)C(=[OH+])c2ccc(F)cc2)cc1, 209.8